Calculated enthalpies of isomers (gas phase, 298.15 K)

C16H23N3O2 (±0.3 kcal/mol):

isomer: relative enthalpy (kcal/mol)
- C[C@@H]1C[C@H](NC(=O)c2cccnc2)[C@@H]2CNCCC[C@@H]2O1: 0.0
- C[C@@H]1C[C@@H](NC(=O)c2cccnc2)[C@@H]2CNCCC[C@H]2O1: 3.0
- C[C@@H]1C[C@@H](NC(=O)c2cccnc2)[C@@H]2CNCCC[C@@H]2O1: 3.2
- C[C@@H]1C[C@H](NC(=O)c2cccnc2)[C@@H]2CNCCC[C@H]2O1: 5.1

C10H13NO3 (±0.6 kcal/mol):

- N[C@@H](O)CC(=O)COc1ccccc1: 0.0
- COc1ccc(CNOC(C)=O)cc1: 26.9
- CN(Cc1ccco1)C(=O)C[C@@H]1CO1: 32.5
- O=C(COO)NCCc1ccccc1: 43.0
- COC/C(COc1ccccc1)=N/O: 51.2

C13H15FO (±0.7 kcal/mol):

- CC[C@@H]1CC[C@@H](c2ccc(F)cc2)C1=O: 0.0
- OC[C@@H]1C=CCC[C@H]1c1ccc(F)cc1: 12.6
- OCCC1=CCC[C@@H]1c1ccc(F)cc1: 14.9
- CC(C)(C)CC(=C=O)c1ccc(F)cc1: 17.1
- CC(=O)C[C@@H]1CC[C@H]1c1ccc(F)cc1: 17.4
- C=CO[C@@H](/C=C\CF)Cc1ccccc1: 39.3

C7H3NS (±0.4 kcal/mol):

- C#Cc1cscc1C#N: 0.0
- C#Cc1ccc(C#N)s1: 1.0
- C#Cc1csc(C#C)n1: 35.2

C5H11NO (±0.3 kcal/mol):

- N[C@@H]1C[C@@H]1CCO: 0.0
- CC[C@@H](N)[C@@H]1CO1: 2.8
- C1CCNOCC1: 16.7
- CC(C)/C=[N+](/C)[O-]: 19.1

C13H15N5OS (±0.9 kcal/mol):

- O=C(Nc1cc(C[C@@H]2CCS2)ccn1)Nc1ccn[nH]1: 0.0
- O=C(Nc1ccc2cnncc2n1)[C@@H]1CCNC[C@H]1S: 8.4
- c1cc2c(c3c1NCCC3)OC[C@@H]2SCc1nnn[nH]1: 26.2
- O/N=C\[C@@H]1CC[C@@H](/C=N/c2cncc3sncc23)CN1: 54.2
- CSc1cc(CO)c(C)c(/N=N/c2ncc(C)nn2)c1: 61.3